Heats of reaction (calculated, isolated molecules, 298.15 K, machine-learned potential, ±0.7 kcal/mol)

{"reaction": "COCCC(=O)N=COC(C)=O + O (water) -> CC(=O)O (acetic acid) + COCCC(=O)N=CO", "reaction_enthalpy_kcal_per_mol": -9.7}
{"reaction": "CP(C)C=NC(=O)CC1CC1 + [H][H] (hydrogen) -> CCCCC(=O)N=CP(C)C", "reaction_enthalpy_kcal_per_mol": -36.9}
{"reaction": "CP(C)CC(=O)N=CS(C)(=O)=O + ClCl (chlorine) -> CP(C)CC(=O)N=CS(=O)(=O)CCl + Cl (hydrogen chloride)", "reaction_enthalpy_kcal_per_mol": -21.4}
{"reaction": "CP(C)CC(=O)N=CS(C)=O + ClCl (chlorine) -> CP(CCl)CC(=O)N=CS(C)=O + Cl (hydrogen chloride)", "reaction_enthalpy_kcal_per_mol": -24.7}